Computed reaction energies (gas phase, 298.15 K, ±0.8 kcal/mol)

| reaction | type | ΔH (kcal/mol) | ΔG (kcal/mol) |
| --- | --- | --- | --- |
| C#CCC(C(=O)NCF)C(F)(F)F + methane (C) -> C#CCCC(=O)NCF + CC(F)(F)F | exchange of groups with methane | -1.8 | -3.7 |
| CC(=O)Nc1ccnc(C(C)C)c1 + methane (C) -> ethane (CC) + CC(C)c1cc(NC=O)ccn1 | exchange of groups with methane | 8.9 | 8.7 |
| CC(=O)c1c[nH]c2cc(CO)ccc12 -> CC(=O)c1c[nH]c2cc(C=O)ccc12 + hydrogen ([H][H]) | loss of hydrogen from the alcohol | 12.6 | 4.4 |